Computed enthalpies of isomers of C5H11NO2Si (isolated molecules, 298.15 K, ±1.7 kJ/mol):

| isomer | ΔH relative to the lowest isomer listed (kJ/mol) |
| --- | --- |
| C/N=C(\[SiH3])CCC(=O)O | 36 |
| CC(=O)N[C@H](C=O)C[SiH3] | 0 |